A distorted molecule: computed positions (nm) and forces (kJ/mol/nm, ±9); atoms in the order of the SMILES, hydrogens last

C=C[C@H](N/C=C/CC#N)C(F)F

Energy above the relaxed shape: 145.5 kJ/mol

22
positions, forces
C 0.1370 0.1333 0.2859 -271 -2582 88
C 0.1109 0.0081 0.2441 568 1604 95
C 0.0506 -0.0201 0.1111 1493 -2766 -2018
N -0.0167 0.0882 0.0518 497 74 -23
C -0.0561 0.0908 -0.0801 1227 -1379 716
C -0.0135 0.0043 -0.1729 -1235 1452 -2737
C -0.0540 0.0298 -0.3271 701 -3347 2027
C -0.1235 -0.0975 -0.3773 6133 10342 3773
N -0.1818 -0.1822 -0.4103 -5663 -8675 -3326
C -0.0423 -0.1467 0.1215 2814 2771 5018
F -0.1299 -0.1079 0.2250 58 -972 -1218
F 0.0333 -0.2494 0.1718 -808 180 -715
H 0.1814 0.1534 0.3768 967 -242 1859
H 0.1145 0.2215 0.2410 -923 1949 -1936
H 0.1457 -0.0743 0.3043 -186 -196 -70
H 0.1345 -0.0514 0.0365 -1033 390 1229
H -0.0781 0.1257 0.1174 -1254 1070 776
H -0.1183 0.1728 -0.0966 -925 1039 -772
H 0.0476 -0.0792 -0.1535 571 -707 232
H -0.1209 0.1107 -0.3269 -786 959 -423
H 0.0338 0.0445 -0.3894 -40 272 44
H -0.0907 -0.1673 0.0361 -1905 -1235 -2618